Conformers of N#C[C@@H](CCF)C(=O)O, calculated (isolated molecules, atoms numbered as in the SMILES, hydrogens last, from a machine-learned potential, ±0.4 kJ/mol)

| conformer | shape | relative energy (kJ/mol) |
| --- | --- | --- |
| 1 | C2-C3-C4-C5 -62°; C3-C4-C5-F6 -59°; C2-C3-C7-O8 -124°; C3-C7-O9-H15 180° | 0.0 |
| 2 | C2-C3-C4-C5 -169°; C3-C4-C5-F6 59°; C2-C3-C7-O8 -113°; C3-C7-O9-H15 -178° | 0.3 |
| 3 | C2-C3-C4-C5 -63°; C3-C4-C5-F6 -62°; C2-C3-C7-O8 138°; C3-C7-O9-H15 -178° | 3.3 |
| 4 | C2-C3-C4-C5 54°; C3-C4-C5-F6 58°; C2-C3-C7-O8 -180°; C3-C7-O9-H15 180° | 4.2 |
| 5 | C2-C3-C4-C5 62°; C3-C4-C5-F6 180°; C2-C3-C7-O8 -15°; C3-C7-O9-H15 178° | 9.6 |